One bond to hydrogen stretched or pressed, calculated positions (Å) and forces (eV/Å, ±0.009). Atoms in the order of the SMILES, hydrogens last

molecule	bond	relaxed length (Å)	length (Å)	force on H, away from its neighbour (eV/Å)	energy above the relaxed shape (eV)
[SiH3]C1=C[C@@H](Cc2ccccc2)C1	Si1–H14	1.478	1.773	-2.843	0.522
COC(=O)C[C@@H](Cl)C=O	C5–H13	1.090	0.959	6.392	0.367

**[SiH3]C1=C[C@@H](Cc2ccccc2)C1**

Si1: at (3.562, -0.589, 2.491); force (1.513, 2.035, -0.251)
C2: at (2.362, -0.637, 1.086); force (0.159, 0.060, -0.041)
C3: at (1.015, -0.629, 1.018); force (-0.095, 0.016, 0.033)
C4: at (0.948, -0.712, -0.491); force (0.013, -0.045, 0.029)
C5: at (0.315, 0.471, -1.214); force (0.011, 0.009, -0.007)
C6: at (-1.164, 0.551, -0.961); force (-0.027, -0.018, 0.002)
C7: at (-2.056, -0.231, -1.698); force (0.030, 0.029, 0.012)
C8: at (-3.419, -0.199, -1.432); force (-0.016, -0.017, -0.010)
C9: at (-3.914, 0.617, -0.419); force (-0.024, 0.008, 0.002)
C10: at (-3.036, 1.400, 0.321); force (-0.004, 0.005, 0.023)
C11: at (-1.672, 1.365, 0.051); force (0.016, 0.005, -0.008)
C12: at (2.509, -0.724, -0.435); force (0.016, -0.013, 0.003)
H13: at (2.822, -0.507, 3.764); force (0.052, 0.064, -0.015)
H14: at (4.632, 0.817, 2.344); force (-1.714, -2.256, 0.236)
H15: at (4.406, -1.801, 2.490); force (0.039, 0.097, -0.008)
H16: at (0.241, -0.582, 1.775); force (0.013, 0.006, -0.007)
H17: at (0.519, -1.647, -0.861); force (0.004, 0.020, 0.008)
H18: at (0.509, 0.378, -2.285); force (-0.004, 0.001, 0.008)
H19: at (0.799, 1.389, -0.872); force (-0.001, 0.002, -0.004)
H20: at (-1.677, -0.864, -2.490); force (0.002, -0.007, -0.009)
H21: at (-4.096, -0.807, -2.017); force (0.001, 0.004, 0.005)
H22: at (-4.975, 0.645, -0.213); force (0.016, -0.004, -0.004)
H23: at (-3.413, 2.040, 1.107); force (0.003, -0.004, -0.008)
H24: at (-0.992, 1.979, 0.627); force (-0.005, -0.002, 0.002)
H25: at (2.980, -1.633, -0.807); force (-0.002, 0.012, 0.002)
H26: at (2.977, 0.142, -0.905); force (0.001, -0.004, 0.009)

**COC(=O)C[C@@H](Cl)C=O**

C1: at (2.257, -1.302, -1.249); force (-0.014, -0.007, -0.035)
O2: at (1.068, -0.508, -1.360); force (0.018, 0.001, 0.000)
C3: at (0.651, 0.027, -0.211); force (-0.057, -0.089, 0.046)
O4: at (1.213, -0.115, 0.846); force (0.024, 0.000, 0.000)
C5: at (-0.587, 0.864, -0.414); force (-1.704, -5.363, 2.341)
C6: at (-1.284, 1.082, 0.908); force (-0.045, -0.131, 0.040)
Cl7: at (-2.624, 2.256, 0.739); force (0.004, 0.019, -0.010)
C8: at (-1.907, -0.187, 1.456); force (0.029, -0.017, -0.050)
O9: at (-1.821, -1.248, 0.895); force (-0.007, 0.034, 0.026)
H10: at (2.081, -2.143, -0.584); force (-0.002, -0.004, 0.011)
H11: at (2.470, -1.644, -2.254); force (0.004, 0.000, 0.010)
H12: at (3.076, -0.703, -0.862); force (0.011, 0.010, 0.006)
H13: at (-0.320, 1.707, -0.785); force (1.763, 5.627, -2.466)
H14: at (-1.247, 0.376, -1.126); force (-0.017, -0.092, 0.053)
H15: at (-0.603, 1.490, 1.652); force (0.011, 0.017, 0.005)
H16: at (-2.461, -0.066, 2.398); force (-0.017, -0.007, 0.023)